## Calculated bonds broken and formed (gas phase, 298.15 K, bond dissociation enthalpies in kcal/mol, from a machine-learned potential, ±0.5 kcal/mol)

OCCC1CCC(S)C1 + O -> OCCC1CCC(S)C1O + [H][H]: ΔH 15.1 kcal/mol
  broken: C-H in OCCC1CCC(S)C1 97.0, O-H in O 118.6
  formed: C-O in OCCC1CCC(S)C1O 96.4, H-H in [H][H] 104.1